# Geometry, computed (gas phase, Å, at the energy minimum)

39
C19H16N4
H -4.2219 1.0222 -1.1507
H -3.2546 3.7817 1.6496
H -3.0157 2.7921 -0.4023
C -4.5338 1.4822 -0.2147
H 0.7795 -2.5886 -1.3917
C 3.2928 -1.6468 -0.7963
C -5.9956 1.5020 -0.1386
H 3.1243 1.5515 1.4602
N -2.6983 0.0582 0.5071
H 0.6849 1.4313 1.4724
C -0.4263 -1.1908 -0.3658
N -1.6464 0.5659 0.9311
C 0.7247 0.5530 0.8412
C -0.4506 -0.0447 0.4512
H 2.5404 -3.3204 -1.9436
C 4.3867 0.1747 0.4518
N -3.7457 1.7403 2.0095
C 2.0076 -1.1155 -0.3872
H 4.7290 -4.1599 -2.5878
C -7.1968 1.4974 -0.0501
C 3.1859 0.6693 0.8368
H -4.9853 3.3956 1.6353
H -8.2559 1.5031 0.0196
C -3.9946 3.0413 1.3556
H -2.7813 1.6978 2.3163
C 5.8270 -2.6239 -1.5455
H -4.5720 -0.0935 1.3256
C 5.7303 -1.5004 -0.7589
H -1.3572 -1.6501 -0.6605
C -3.9254 0.7203 1.0006
H 6.6220 -0.9880 -0.4227
C 4.4732 -0.9938 -0.3713
C 0.7803 -1.7069 -0.7689
H 6.7956 -3.0054 -1.8352
N -3.9801 2.8306 -0.0891
H 5.3057 0.6546 0.7613
C 1.9681 0.0363 0.4291
C 3.4209 -2.7969 -1.6033
C 4.6587 -3.2758 -1.9702

Structure: C#C[C@H]1NCN[C@@H]1/N=N/c1ccc2c(ccc3ccccc32)c1

20
C8H8N4
N -1.2932 0.9495 1.3361
C -0.6444 0.3625 -0.8845
N -2.8880 1.0487 -0.4242
H -3.2559 1.5310 1.5460
H 2.3243 -0.6193 -1.9606
C 1.0245 0.2354 0.9980
H 1.3745 -1.5967 -0.8245
H 1.2970 1.0316 1.6912
C -1.9534 0.6443 -1.2775
C 1.5536 -0.5832 -1.1951
H 0.0112 -0.4624 -2.6131
H 2.1933 1.1525 -0.3896
H -2.2473 0.5367 -2.3161
C -2.5062 1.1896 0.8467
H 0.9850 -3.0220 2.8215
C -0.3698 0.5282 0.4761
C 1.0263 -1.0368 1.7295
C 1.0001 -2.0951 2.3040
N 0.3499 0.0010 -1.7843
N 2.0184 0.2044 -0.0798

Structure: C#C[C@H]1NCNc2cncnc21

19
C8H8N2S
H 0.4083 2.3975 0.2242
H -2.2476 -1.5726 4.6030
H 1.6007 -2.3034 -2.0822
C 1.5482 -0.2042 -2.6963
N 1.0297 0.9079 -2.0855
C -1.5505 -0.8508 2.5720
S 0.0747 -1.7125 0.6515
C 1.3194 -1.2844 -1.8830
C -0.2049 1.5115 0.0520
C -1.9160 -1.2381 3.6518
H -1.1496 1.8604 -0.3751
H 2.0341 -0.1380 -3.6526
H 0.3573 0.8658 1.9116
H 1.0475 1.8345 -2.4671
N -0.4866 0.9169 1.3548
C 0.6357 -0.7960 -0.7322
C -1.0725 -0.4023 1.2693
C 0.4746 0.5602 -0.8794
H -1.9026 -0.3526 0.5632

Structure: C#C[C@H]1NCc2[nH]ccc2S1

42
C15H20F2N4O
H -1.8227 0.8594 3.4004
C 1.8317 -0.2803 0.3145
C -1.9220 1.7384 2.7571
C -3.5366 3.4899 3.9615
C 2.0293 -2.0444 -1.2820
H 2.7024 -3.8376 -2.2118
H 3.9832 -2.6440 -1.9280
H -2.0166 0.0878 -0.1353
H -0.9072 -1.9024 -1.4348
N -2.5074 1.2756 1.5043
N 0.5154 -0.4276 0.2336
H -2.5773 2.0562 0.8653
C -1.2449 -2.4789 -2.2959
C -0.5242 3.7200 1.9916
O 2.6295 -1.0690 -0.4036
F 0.7380 4.2201 1.9394
H 3.3460 -3.5903 -0.5771
H 2.2622 2.1239 2.4206
H -0.7609 -0.9842 -3.7575
C -0.5001 2.3263 2.5934
C 1.7389 1.4115 1.7937
H -4.1832 4.1844 4.4382
H 1.1554 -2.4696 -0.7928
C -1.7173 0.2126 0.9040
H -0.8941 -2.6180 -4.4075
H -0.0622 2.4506 3.5874
H 2.5191 -0.9725 -3.0508
H 1.3136 -2.1948 -4.3959
N 2.4964 0.5980 1.0762
H 0.9892 -0.4817 -2.3249
H -1.9448 -0.7314 1.4085
C -0.2262 0.4132 0.9665
H -1.1445 4.4158 2.5520
H -1.0553 -3.5338 -2.1008
N 0.9139 -2.2604 -3.4728
C 0.3421 1.3822 1.7773
H -2.3199 -2.3317 -2.4021
C -2.8215 2.6841 3.4224
C 3.0844 -3.0984 -1.5115
C -0.5265 -2.0401 -3.5592
F -0.9870 3.6888 0.7093
C 1.6118 -1.3477 -2.5728

Structure: C#C[C@H]1NCc2nc(O[C@H](C)CNCC)ncc2[C@H]1C(F)F

42
C15H20F2N4O
C 0.2487 2.3039 -5.4313
N -0.1601 2.7767 -3.1167
C -1.5066 -0.9517 5.0782
H 1.9003 -3.5961 2.3483
H -2.5249 -0.5636 5.0381
C 0.6246 -1.8893 2.1209
C 0.0872 0.1587 -2.2958
H -1.1223 0.0274 6.9688
C 0.3236 1.1703 -1.3652
F -2.1605 -0.7565 -3.5809
C -1.6152 0.3718 -4.1142
H -0.1771 -2.4134 1.6049
H -0.0550 -1.9820 -2.4393
H -1.5718 -1.9555 5.5037
C 0.1169 2.7395 -6.5459
H 0.3695 -0.3047 -4.3673
H 1.0764 -1.1552 4.0673
O 0.6959 -0.5437 1.5960
H 1.5345 1.7591 -3.8992
H 0.3420 -0.4597 6.1225
H 0.2186 -2.6993 4.0420
N 0.3141 -1.4109 -0.5013
H 2.1875 -2.6728 0.8715
H -0.1581 3.2111 -1.0701
H -0.5731 0.9400 5.5618
C 1.9501 -2.5915 1.9293
H -1.0031 -0.1749 3.2651
C -0.6622 -0.0614 5.9846
H -0.0215 3.7233 -3.4417
C -0.1374 0.4476 -3.7592
H 2.7453 -2.0428 2.4329
C 0.5062 -0.3561 0.2900
C 0.4000 2.6090 -1.7840
H -2.1817 1.2307 -3.7620
C 0.4485 1.8375 -4.0610
N -1.0387 -1.0865 3.7051
N 0.5362 0.9236 -0.0754
C 0.2645 -1.7109 3.5786
F -1.7654 0.2674 -5.4578
C 0.1029 -1.1326 -1.7858
H 1.4554 2.9112 -1.7205
H -0.0146 3.1023 -7.5351

Structure: C#C[C@H]1NCc2nc(O[C@@H](C)CNCC)ncc2[C@H]1C(F)F

35
C14H14BClN2O3
H 1.2010 -2.7744 -0.2611
O -0.6838 -2.2050 1.1534
C -0.4697 -1.8549 2.5518
B 1.7462 -0.4140 2.8966
Cl 1.9412 0.9587 -3.1949
C -2.7291 -1.4890 3.9008
C -0.6941 0.9464 -2.5478
C 0.3685 -0.6127 2.1347
O 2.9259 -0.1167 2.3101
C -1.7104 -1.6568 3.2791
H 0.1001 1.4808 1.6702
H 0.7297 2.4448 -5.2475
C -0.0494 2.1306 -4.5696
H 2.8892 -0.2557 1.3439
C -2.0263 1.3017 -2.7951
C -0.3562 0.1723 -1.3997
H -3.6279 -1.3463 4.4474
H -2.7832 0.9722 -2.0983
C -2.3654 2.0556 -3.9073
N 1.5095 -2.0750 0.4106
H 3.3552 -1.7953 -0.2488
C -0.1057 -0.4797 -0.4122
C -1.3769 2.4713 -4.7940
H -0.5879 0.9823 3.2238
H 2.5180 -0.3163 4.6665
H 0.1269 -2.6261 3.0394
C -0.4348 0.6844 2.1879
N 2.5189 -1.2332 -0.1648
H -3.3981 2.3193 -4.0820
H -1.6353 3.0609 -5.6615
C 0.3226 -1.2847 0.7347
H -1.4119 0.5663 1.7191
C 0.2823 1.3730 -3.4553
O 1.6646 -0.4798 4.2588
H 2.2464 -0.9051 -1.0889

Structure: C#C[C@H]1O[C@](C#Cc2ccccc2Cl)(NN)[C@]1(C)B(O)O